Bond dissociation enthalpies (computed, gas phase, 298.15 K, some bonds left out, from a machine-learned potential, ±0.4 kcal/mol)

NC(=S)NC1CC1

bond  radicals formed                        bond dissociation enthalpy (kcal/mol)
C-N   [NH2] (amino radical) + S=[C]NC1CC1    94.1
C-N   N[C]=S + [NH]C1CC1                     87.7
C-N   [NH]C(N)=S + [CH]1CC1                  90.5
N-H   [NH]C(=S)NC1CC1 + [H] (hydrogen atom)  97.9
N-H   NC(=S)[N]C1CC1 + [H] (hydrogen atom)   94.3
C-H   NC(=S)N[C]1CC1 + [H] (hydrogen atom)   100.1
C-H   NC(=S)NC1[CH]C1 + [H] (hydrogen atom)  109.8

NC(=S)NC1CCC1

bond  radicals formed                         bond dissociation enthalpy (kcal/mol)
C-N   [NH2] (amino radical) + S=[C]NC1CCC1    92.0
C-N   N[C]=S + [NH]C1CCC1                     91.1
C-N   [NH]C(N)=S + [CH]1CCC1                  82.7
N-H   [NH]C(=S)NC1CCC1 + [H] (hydrogen atom)  96.8
N-H   NC(=S)[N]C1CCC1 + [H] (hydrogen atom)   96.0
C-H   NC(=S)N[C]1CCC1 + [H] (hydrogen atom)   92.7
C-H   NC(=S)NC1[CH]CC1 + [H] (hydrogen atom)  101.0
C-H   NC(=S)NC1C[CH]C1 + [H] (hydrogen atom)  100.4

NC(=S)NC1CO1

bond  radicals formed                        bond dissociation enthalpy (kcal/mol)
C-N   [NH2] (amino radical) + S=[C]NC1CO1    94.2
C-N   N[C]=S + [NH]C1CO1                     88.4
C-N   [NH]C(N)=S + [CH]1CO1                  88.5
N-H   [NH]C(=S)NC1CO1 + [H] (hydrogen atom)  97.9
N-H   NC(=S)[N]C1CO1 + [H] (hydrogen atom)   96.5
C-H   NC(=S)N[C]1CO1 + [H] (hydrogen atom)   100.6
C-H   NC(=S)NC1[CH]O1 + [H] (hydrogen atom)  103.1

NC(=S)NCC(=O)O

bond  radicals formed                          bond dissociation enthalpy (kcal/mol)
C-N   [NH2] (amino radical) + O=C(O)CN[C]=S    93.4
C-N   N[C]=S + [NH]CC(=O)O                     92.3
C-N   [NH]C(N)=S + [CH2]C(=O)O                 76.8
C-C   [CH2]NC(N)=S + O=[C]O                    85.3
C-O   NC(=S)NC[C]=O + [OH] (hydroxyl radical)  111.2
N-H   [NH]C(=S)NCC(=O)O + [H] (hydrogen atom)  97.3
N-H   NC(=S)[N]CC(=O)O + [H] (hydrogen atom)   100.4
C-H   NC(=S)N[CH]C(=O)O + [H] (hydrogen atom)  84.2

NC(=S)NCCO

bond  radicals formed                          bond dissociation enthalpy (kcal/mol)
C-N   [NH2] (amino radical) + OCCN[C]=S        92.8
C-N   N[C]=S + [NH]CCO                         91.4
C-N   [NH]C(N)=S + [CH2]CO                     82.1
C-C   [CH2]NC(N)=S + [CH2]O                    80.6
C-O   [CH2]CNC(N)=S + [OH] (hydroxyl radical)  96.3
N-H   [NH]C(=S)NCCO + [H] (hydrogen atom)      97.3
N-H   NC(=S)[N]CCO + [H] (hydrogen atom)       97.3
C-H   NC(=S)N[CH]CO + [H] (hydrogen atom)      92.8
C-H   NC(=S)NC[CH]O + [H] (hydrogen atom)      92.4
O-H   NC(=S)NCC[O] + [H] (hydrogen atom)       104.8

NC(=S)NCCl

bond  radicals formed                      bond dissociation enthalpy (kcal/mol)
C-N   [NH2] (amino radical) + S=[C]NCCl    94.6
C-N   N[C]=S + [NH]CCl                     91.2
C-N   [NH]C(N)=S + [CH2]Cl                 79.3
C-Cl  [CH2]NC(N)=S + [Cl] (chlorine atom)  77.1
N-H   [NH]C(=S)NCCl + [H] (hydrogen atom)  96.8
N-H   NC(=S)[N]CCl + [H] (hydrogen atom)   99.1
C-H   NC(=S)N[CH]Cl + [H] (hydrogen atom)  95.4